Calculated geometry and vibrations of CP(C)/C=C\C=C/S, C6H11PS (gas phase, Å, at the energy minimum)

Vibrational wavenumbers, cm⁻¹: 17, 42, 106, 121, 153, 176, 204, 218, 230, 281, 348, 457, 488, 648, 688, 700, 716, 724, 763, 788, 832, 891, 925, 953, 968, 981, 1002, 1063, 1194, 1261, 1314, 1328, 1351, 1413, 1467, 1467, 1476, 1482, 1587, 1658, 2732, 3024, 3026, 3105, 3112, 3113, 3130, 3131, 3139, 3182, 3210
Zero-point energy: 397 kJ/mol
Entropy at 298.15 K (vibrations below 60 cm^-1 counted as 60): 438.2 J/(mol K)
Rotational constants (GHz): 4.176, 0.480, 0.476

19
CP(C)/C=C\C=C/S
H -2.651 1.547 0.135
C -0.136 -0.077 0.756
C 0.354 -1.573 -1.168
H 1.051 -5.066 -1.668
H 0.185 -2.136 0.916
H -1.805 2.062 1.608
H -0.287 -0.006 1.831
C 0.945 2.464 0.785
C 0.662 -2.787 -1.654
H 0.733 2.409 1.854
C 0.132 -1.290 0.236
S 0.874 -4.215 -0.656
P -0.245 1.465 -0.199
H -1.932 3.157 0.218
H 0.268 -0.753 -1.868
H 0.811 -2.929 -2.714
H 0.892 3.505 0.466
H 1.957 2.105 0.606
C -1.807 2.117 0.519